**Computed conformers of CO[C@@H]1NC(=O)[C@H]1CC(C)=O (isolated molecules, atoms numbered as in the SMILES, hydrogens last, from a machine-learned potential, ±0.4 kJ/mol)**

| conformer | shape | relative energy (kJ/mol) |
| --- | --- | --- |
| 1 | C1-O2-C3-N4 -176°; C5-C7-C8-C9 -180°; C7-C8-C9-C10 -178° | 0.00 |
| 2 | C1-O2-C3-N4 -174°; C5-C7-C8-C9 179°; C7-C8-C9-C10 178° | 0.01 |
| 3 | C1-O2-C3-N4 -73°; C5-C7-C8-C9 46°; C7-C8-C9-C10 -164° | 0.64 |
| 4 | C1-O2-C3-N4 55°; C5-C7-C8-C9 46°; C7-C8-C9-C10 -168° | 4.23 |
| 5 | C1-O2-C3-N4 65°; C5-C7-C8-C9 -179°; C7-C8-C9-C10 -176° | 4.51 |